Distorted molecules, calculated positions (Å), relaxed positions (Å), forces (kJ/mol/Å, ±0.9) and work on the way back, half of force times distance (kJ/mol). Atoms in the order of the SMILES, hydrogens last

C(=C\c1ccco1)/C=N/Oc1ccccc1

atom x y z x0 y0 z0 Fx Fy Fz work
C1 -0.026 0.496 -1.501 -0.026 0.496 -1.501 2.9 -0.8 4.1 0.0
C2 -0.594 0.794 -2.685 -0.594 0.794 -2.685 -3.1 -0.1 -3.1 0.0
C3 0.114 1.294 -3.830 0.114 1.294 -3.830 -1.2 0.6 -1.2 0.0
C4 -0.307 1.631 -5.084 -0.307 1.631 -5.084 -1.1 -1.0 1.5 0.0
C5 0.850 2.063 -5.798 0.850 2.063 -5.798 0.8 0.3 -0.7 0.0
C6 1.885 1.959 -4.928 1.885 1.959 -4.928 -0.1 0.0 0.4 0.0
O7 1.459 1.494 -3.725 1.459 1.494 -3.725 1.0 -0.5 0.5 0.0
C8 -0.804 -0.005 -0.396 -0.804 -0.005 -0.396 1.4 0.6 -1.4 0.0
N9 -0.217 -0.276 0.712 -0.217 -0.276 0.712 0.3 -0.2 2.9 0.0
O10 -1.159 -0.740 1.631 -1.159 -0.740 1.631 -7.4 -1.4 -1.2 0.0
C11 -0.612 -1.054 2.855 -0.612 -1.054 2.855 11.2 -11.8 41.7 0.0
C12 -1.530 -1.511 3.795 -1.530 -1.511 3.795 -55.3 -82.7 225.4 0.0
C13 -1.177 -1.898 5.154 -1.091 -1.855 5.065 723.0 361.6 -747.8 72.1
C14 0.257 -1.745 5.398 0.257 -1.745 5.398 -220.9 -58.3 67.3 0.0
C15 1.157 -1.288 4.445 1.157 -1.288 4.445 -44.0 -6.3 -2.0 0.0
C16 0.736 -0.937 3.165 0.736 -0.937 3.165 -3.8 0.6 -2.3 0.0
H17 1.037 0.627 -1.348 1.037 0.627 -1.348 -1.9 -0.4 0.0 0.0
H18 -1.660 0.656 -2.823 -1.660 0.656 -2.823 1.8 0.3 0.6 0.0
H19 -1.320 1.573 -5.443 -1.320 1.573 -5.443 1.1 0.1 -0.2 0.0
H20 0.907 2.403 -6.816 0.907 2.403 -6.816 0.0 0.6 -0.4 0.0
H21 2.936 2.166 -5.004 2.936 2.166 -5.004 -0.5 -0.1 -0.2 0.0
H22 -1.875 -0.152 -0.504 -1.875 -0.152 -0.504 -0.7 0.0 0.1 0.0
H23 -2.572 -1.591 3.520 -2.572 -1.591 3.520 -3.0 7.4 -23.4 0.0
H24 -1.804 -2.210 5.796 -1.804 -2.210 5.796 -421.4 -209.0 430.5 0.0
H25 0.597 -2.013 6.387 0.597 -2.013 6.387 24.5 2.5 4.5 0.0
H26 2.206 -1.200 4.693 2.206 -1.200 4.693 -4.8 -2.4 5.3 0.0
H27 1.432 -0.581 2.425 1.432 -0.581 2.425 1.3 0.2 -0.8 0.0

Sum of the work: 72.1 kJ/mol. Energy above the relaxed shape: 67.3 kJ/mol

OCC/C=C\C=N\c1ccccc1

atom x y z x0 y0 z0 Fx Fy Fz work
O1 2.949 0.658 -0.089 2.942 0.664 -0.101 -56.1 44.3 -103.4 0.9
C2 3.296 1.403 1.041 3.278 1.382 1.071 -116.5 -212.8 158.8 5.7
C3 2.051 1.718 1.898 2.046 1.722 1.909 34.1 89.3 65.2 0.5
C4 1.128 2.653 1.194 1.132 2.644 1.163 -95.7 -61.3 -141.6 2.3
C5 0.099 2.327 0.358 0.099 2.283 0.384 96.5 -183.5 131.2 5.7
C6 -0.365 0.933 0.168 -0.345 0.913 0.177 173.1 -21.5 138.7 2.6
N7 -1.277 0.662 -0.659 -1.280 0.662 -0.660 -64.2 69.0 -44.6 0.1
C8 -1.630 -0.654 -0.843 -1.628 -0.689 -0.868 -63.1 -264.7 -84.7 5.6
C9 -2.990 -0.999 -1.042 -2.978 -0.992 -1.048 101.4 -34.4 -4.8 0.5
C10 -3.379 -2.336 -1.293 -3.377 -2.304 -1.254 -43.1 249.7 78.7 5.5
C11 -2.411 -3.282 -1.314 -2.431 -3.324 -1.315 -180.1 -364.3 -73.3 9.5
C12 -1.093 -3.013 -1.167 -1.082 -3.020 -1.169 139.8 -18.6 -25.1 0.9
C13 -0.686 -1.722 -0.970 -0.677 -1.709 -0.946 42.3 186.1 63.3 2.2
H14 2.380 1.233 -0.634 2.387 1.231 -0.643 32.0 -49.1 21.6 0.1
H15 3.765 2.294 0.819 3.825 2.296 0.823 128.3 178.1 -62.6 3.9
H16 3.952 0.723 1.606 3.944 0.734 1.638 -6.4 54.3 -5.5 0.2
H17 2.351 2.216 2.853 2.374 2.198 2.834 -0.2 -47.4 -61.9 1.0
H18 1.558 0.804 2.142 1.546 0.792 2.177 -23.2 -61.9 20.4 0.9
H19 1.378 3.683 1.206 1.378 3.700 1.211 27.7 85.6 22.6 0.8
H20 -0.466 3.031 -0.181 -0.463 3.034 -0.155 -42.8 96.2 -45.9 -0.5
H21 0.145 0.097 0.763 0.140 0.117 0.743 -61.2 110.3 -64.6 1.9
H22 -3.671 -0.185 -1.001 -3.698 -0.187 -1.013 -70.4 35.5 -0.8 0.9
H23 -4.434 -2.552 -1.372 -4.426 -2.532 -1.378 9.8 -16.6 -17.1 -0.1
H24 -2.760 -4.350 -1.502 -2.742 -4.344 -1.489 68.0 136.9 27.1 1.2
H25 -0.365 -3.809 -1.292 -0.340 -3.803 -1.236 -5.0 16.1 15.8 0.4
H26 0.374 -1.470 -0.890 0.375 -1.471 -0.856 -25.3 -15.2 -7.4 -0.1

Sum of the work: 52.5 kJ/mol. Energy above the relaxed shape: 52.2 kJ/mol

C[Si](C)(C)[C@@H](Cl)C[N+](=O)[O-]

atom x y z x0 y0 z0 Fx Fy Fz work
C1 -0.115 0.823 -1.984 0.031 0.772 -2.026 323.6 -95.4 -346.6 33.3
Si2 -0.571 0.756 -0.275 -0.585 0.663 -0.273 -462.6 -754.5 -228.4 38.1
C3 0.151 1.862 0.639 0.183 1.998 0.785 533.2 668.7 743.3 108.3
C4 -2.473 0.667 -0.128 -2.440 0.746 -0.191 173.9 315.8 -267.4 23.8
C5 -0.127 -1.048 0.498 -0.044 -1.006 0.461 486.8 254.3 -604.2 36.7
Cl6 -0.851 -2.315 -0.463 -0.833 -2.332 -0.465 4.9 -37.2 10.3 0.3
C7 1.624 -1.179 0.463 1.445 -1.218 0.448 -556.3 -43.3 292.0 48.4
N8 1.914 -2.451 1.124 1.843 -2.481 1.162 161.9 130.8 -327.5 -13.9
O9 2.699 -3.161 0.475 2.690 -3.177 0.629 -54.7 -48.9 130.3 10.7
O10 1.365 -2.612 2.157 1.311 -2.704 2.237 -40.4 -160.1 238.8 18.0
H11 -0.407 -0.074 -2.644 -0.323 -0.072 -2.619 -0.5 143.5 100.3 1.4
H12 -0.321 1.774 -2.485 -0.327 1.689 -2.498 -58.7 -19.4 -0.5 1.0
H13 1.067 0.827 -2.140 1.121 0.785 -2.073 -199.5 -18.2 67.7 -2.7
H14 1.295 1.988 0.747 1.272 1.984 0.738 -140.5 -100.0 -47.8 2.0
H15 -0.141 1.922 1.759 -0.112 1.894 1.830 15.8 -65.3 -156.2 -4.4
H16 -0.008 2.897 0.421 -0.144 2.981 0.446 -72.4 76.6 -77.4 7.2
H17 -2.818 -0.055 -0.839 -2.896 -0.038 -0.793 -55.4 -89.8 47.4 2.5
H18 -2.826 1.649 -0.593 -2.793 1.710 -0.560 31.9 -87.6 44.3 -1.4
H19 -2.754 0.768 0.864 -2.793 0.634 0.835 -101.7 -80.7 172.1 4.9
H20 -0.421 -1.026 1.416 -0.406 -1.104 1.484 -174.4 -52.3 540.8 19.1
H21 1.819 -1.214 -0.499 1.855 -1.305 -0.553 135.6 -40.6 -427.3 15.8
H22 2.095 -0.385 0.953 1.948 -0.420 0.996 49.3 103.7 95.9 -3.4

Sum of the work: 345.7 kJ/mol. Energy above the relaxed shape: 338.8 kJ/mol

NCC(=O)C[C@@H](O)Oc1ccccc1

atom x y z x0 y0 z0 Fx Fy Fz work
N1 0.247 -1.907 3.954 0.256 -1.876 3.880 117.1 -29.9 -116.8 4.4
C2 0.644 -2.077 2.569 0.683 -2.063 2.515 42.1 -2.0 -71.0 2.7
C3 -0.453 -2.113 1.492 -0.406 -2.124 1.469 388.4 -106.2 -183.2 11.8
O4 -1.598 -1.984 1.702 -1.582 -2.002 1.758 -308.4 39.8 88.1 -0.4
C5 0.056 -2.351 -0.068 0.023 -2.310 0.029 -228.6 620.1 477.2 39.6
C6 -0.466 -1.096 -0.774 -0.464 -1.131 -0.802 80.1 -201.3 -296.9 7.8
O7 -1.836 -1.082 -0.866 -1.848 -1.057 -0.862 -53.0 53.7 -4.4 1.0
O8 0.156 -0.002 -0.240 0.121 0.007 -0.188 55.3 42.7 198.0 4.4
C9 0.202 1.176 -0.900 0.145 1.177 -0.904 -198.4 -254.4 -157.6 5.8
C10 0.952 2.162 -0.451 0.980 2.171 -0.401 377.7 116.6 552.3 19.6
C11 1.029 3.368 -1.014 1.082 3.387 -1.061 133.5 279.7 -191.9 10.7
C12 0.374 3.597 -2.242 0.357 3.616 -2.228 122.9 254.4 127.8 2.3
C13 -0.441 2.682 -2.717 -0.477 2.620 -2.717 -185.4 -433.1 -96.2 16.8
C14 -0.481 1.402 -2.044 -0.597 1.398 -2.060 -351.9 3.0 -286.3 22.7
H15 -0.257 -1.062 3.927 -0.283 -1.024 3.950 -99.9 93.7 68.4 3.9
H16 -0.357 -2.662 4.179 -0.377 -2.619 4.145 -73.4 -37.0 44.1 -0.8
H17 1.279 -1.228 2.254 1.350 -1.250 2.214 -3.5 -35.1 16.7 -0.1
H18 1.245 -2.990 2.446 1.278 -2.977 2.428 -8.0 24.3 -2.5 0.0
H19 1.044 -2.375 -0.065 1.107 -2.390 -0.047 417.7 -35.8 -27.5 13.2
H20 -0.415 -3.143 -0.345 -0.433 -3.221 -0.358 -258.0 -477.2 -206.2 22.3
H21 -0.133 -1.189 -1.839 -0.106 -1.200 -1.830 -17.1 23.9 53.7 -0.1
H22 -2.207 -1.339 -0.022 -2.185 -1.260 0.022 -12.0 -3.7 42.6 0.7
H23 1.543 2.058 0.543 1.542 1.973 0.500 -104.9 -23.0 -172.0 4.7
H24 1.759 4.158 -0.681 1.733 4.153 -0.667 -102.7 -103.7 -0.3 1.6
H25 0.442 4.551 -2.718 0.438 4.561 -2.743 21.1 46.3 -15.9 0.4
H26 -1.059 2.718 -3.637 -1.054 2.791 -3.613 61.8 46.3 74.0 2.7
H27 -1.320 0.697 -2.438 -1.284 0.650 -2.427 187.8 98.3 85.7 1.5

Sum of the work: 199.2 kJ/mol. Energy above the relaxed shape: 195.4 kJ/mol